**Calculated bond dissociation enthalpies of O=C1OCCC1C1CCC1 (isolated molecules, 298.15 K, ±2 kJ/mol)**

bond,radicals formed,bond dissociation enthalpy (kJ/mol)
C-C,O=C1[CH]CCO1 + [CH]1CCC1,360
C-H,O=C1OCC[C]1C1CCC1 + [H],381
C-H,O=C1O[CH]CC1C1CCC1 + [H],406
C-H,O=C1OCCC1[C]1CCC1 + [H],411
C-H,O=C1OC[CH]C1C1CCC1 + [H],415
C-H,O=C1OCCC1C1C[CH]C1 + [H],419
C-H,O=C1OCCC1C1[CH]CC1 + [H],420